# Binding of pairs of molecules (calculated, gas phase, best geometry found, against the relaxed molecules far apart, ±0.1 kcal/mol)

pair,energy gained on contact (kcal/mol),closest contact
Clc1ccccc1 with N#Cc1ccccc1,5.5,H···N 3.25 Å

25
Clc1ccccc1 and N#Cc1ccccc1, energy gained on contact 5.5 kcal/mol
Cl -0.376 0.883 3.329
C 0.359 1.266 1.805
C 1.724 1.075 1.644
C 2.303 1.356 0.410
C 1.524 1.827 -0.641
C 0.159 2.020 -0.457
C -0.434 1.738 0.769
H 2.317 0.706 2.468
H 3.363 1.201 0.272
H 1.975 2.025 -1.602
H -0.452 2.380 -1.272
H -1.496 1.870 0.921
N 1.726 -0.842 -3.108
C 0.907 -1.044 -2.315
C -0.105 -1.274 -1.325
C 0.259 -1.725 -0.055
C -0.721 -1.918 0.909
C -2.055 -1.661 0.610
C -2.415 -1.215 -0.658
C -1.444 -1.020 -1.630
H 1.300 -1.905 0.169
H -0.442 -2.252 1.898
H -2.812 -1.805 1.367
H -3.452 -1.015 -0.888
H -1.710 -0.670 -2.617